**Conformers (calculated, gas phase, atoms numbered as in the SMILES, hydrogens last, ±0.4 kJ/mol)**

N#C[C@@H]1C(=O)N[C@H]1[C@@H]1CO1

conformer: shape | energy above the lowest (kJ/mol)
1: N6-C7-C8-C9 26° | 0.0
2: N6-C7-C8-C9 142° | 1.5
3: N6-C7-C8-C9 -107° | 4.4

N#C[C@@H]1C(=O)N[C@H]1[C@H]1CO1

1: N6-C7-C8-C9 -153° | 0.0
2: N6-C7-C8-C9 -18° | 1.0
3: N6-C7-C8-C9 68° | 9.7